## Computed conformers of O=[N+]([O-])[C@@H]1CCC=C[C@H]1CO (isolated molecules, atoms numbered as in the SMILES, hydrogens last, ±0.1 kcal/mol)

| conformer | shape | ΔE (kcal/mol) |
| --- | --- | --- |
| 1 | O1-N2-C4-C5 -101°; C8-C9-C10-O11 62°; C9-C10-O11-H22 -59° | 0.00 |
| 2 | O1-N2-C4-C5 88°; C8-C9-C10-O11 174°; C9-C10-O11-H22 57° | 0.06 |
| 3 | O1-N2-C4-C5 59°; C8-C9-C10-O11 -63°; C9-C10-O11-H22 -178° | 0.70 |
| 4 | O1-N2-C4-C5 107°; C8-C9-C10-O11 63°; C9-C10-O11-H22 -59° | 0.89 |
| 5 | O1-N2-C4-C5 62°; C8-C9-C10-O11 -64°; C9-C10-O11-H22 80° | 1.67 |